Calculated positions (Å) and forces (eV/Å, ±0.009), one bond to hydrogen stretched or pressed. Atoms in the order of the SMILES, hydrogens last

| molecule | bond | relaxed length (Å) | length (Å) | force on H, away from its neighbour (eV/Å) | energy above the relaxed shape (eV) |
| --- | --- | --- | --- | --- | --- |
| O=C1[C@H](c2ccc(F)cc2)CC[C@@H]1c1ccco1 | C15–H29 | 1.07 | 0.95 | 6.89 | 0.39 |
| CC[C@H]1CC[C@@H](CCl)CC1 | C1–H11 | 1.09 | 0.96 | 6.32 | 0.36 |
| c1cc(-c2cc[nH]n2)ccn1 | C6–H15 | 1.07 | 0.94 | 6.90 | 0.39 |
| CP(C)[C@@H]1CCC=C1CC(=O)O | C5–H21 | 1.09 | 1.01 | 3.67 | 0.15 |
| ClC[C@@H]1C[C@H]1/C=C/c1ccc(Cl)cc1 | C14–H26 | 1.08 | 1.19 | -2.77 | 0.16 |
| CS(=O)(=O)/C(=C\CCl)C1CC1 | C1–H13 | 1.09 | 1.20 | -2.70 | 0.16 |

O=C1[C@H](c2ccc(F)cc2)CC[C@@H]1c1ccco1:

31
positions, forces
O 1.83 -0.44 -1.57 -0.01 -0.01 0.01
C 0.70 -0.75 -1.30 0.02 0.01 -0.01
C -0.53 0.17 -1.38 -0.02 0.01 0.00
C -0.28 1.55 -0.84 0.00 -0.01 0.00
C -0.38 2.67 -1.66 0.00 0.00 -0.01
C -0.15 3.95 -1.16 0.00 0.01 0.03
C 0.18 4.09 0.17 -0.01 -0.03 -0.02
F 0.39 5.32 0.67 0.00 0.01 0.01
C 0.29 3.00 1.02 0.01 0.03 -0.01
C 0.06 1.73 0.51 -0.01 0.01 -0.01
C -1.64 -0.65 -0.71 -0.01 0.00 -0.03
C -1.27 -2.10 -1.04 -0.01 0.01 0.00
C 0.25 -2.14 -0.84 0.00 -0.01 0.04
C 0.63 -2.26 0.60 -0.05 -0.06 0.07
C 1.58 -1.68 1.36 -4.52 -4.51 2.09
C 1.45 -2.23 2.68 -0.04 -0.02 -0.03
C 0.42 -3.10 2.61 -0.02 -0.03 0.00
O -0.10 -3.14 1.35 0.00 0.01 0.00
H -0.75 0.25 -2.45 0.00 0.00 0.01
H -0.63 2.54 -2.70 0.00 0.00 0.00
H -0.23 4.82 -1.79 0.00 0.00 0.00
H 0.55 3.15 2.06 0.00 0.00 0.00
H 0.16 0.87 1.16 0.00 -0.01 0.00
H -2.63 -0.37 -1.06 0.02 -0.01 0.01
H -1.61 -0.49 0.37 0.00 0.00 0.01
H -1.50 -2.31 -2.09 0.00 0.00 -0.01
H -1.79 -2.82 -0.42 0.00 0.00 0.00
H 0.74 -2.91 -1.43 0.00 0.00 0.00
H 2.22 -1.04 1.06 4.63 4.63 -2.16
H 2.03 -2.00 3.55 0.00 0.00 0.00
H -0.06 -3.75 3.33 0.00 -0.01 0.00

CC[C@H]1CC[C@@H](CCl)CC1:

27
positions, forces
C 0.61 -1.42 2.74 2.48 5.43 -0.52
C 1.01 -1.16 1.29 0.03 0.15 0.00
C -0.13 -1.35 0.29 -0.02 -0.02 0.02
C -1.30 -0.39 0.51 0.02 0.00 0.04
C -0.95 1.05 0.15 -0.01 -0.01 -0.02
C -0.47 1.15 -1.29 -0.02 0.01 0.02
C -0.06 2.56 -1.66 -0.01 -0.02 -0.01
Cl -1.44 3.71 -1.61 0.00 0.00 0.00
C 0.71 0.21 -1.53 0.02 -0.01 0.01
C 0.36 -1.23 -1.15 0.03 0.01 -0.01
H 0.22 -2.29 2.83 -2.59 -5.74 0.58
H 1.48 -1.38 3.39 0.02 0.11 -0.02
H -0.11 -0.69 3.10 0.04 0.10 -0.01
H 1.42 -0.15 1.21 0.01 -0.02 -0.03
H 1.82 -1.84 1.01 0.02 -0.02 -0.01
H -0.50 -2.38 0.43 0.00 0.01 -0.01
H -2.13 -0.72 -0.12 -0.01 -0.01 -0.02
H -1.66 -0.45 1.54 0.00 0.00 -0.01
H -1.82 1.69 0.30 0.00 0.01 0.00
H -0.17 1.42 0.82 0.00 0.00 0.01
H -1.28 0.85 -1.95 -0.01 0.00 -0.01
H 0.69 2.95 -0.97 0.01 0.00 0.01
H 0.33 2.61 -2.67 0.00 0.01 0.00
H 1.02 0.26 -2.58 0.00 0.00 0.00
H 1.57 0.55 -0.94 0.00 0.00 0.00
H 1.22 -1.88 -1.31 -0.01 0.01 0.00
H -0.43 -1.57 -1.83 -0.01 -0.01 0.00

c1cc(-c2cc[nH]n2)ccn1:

18
positions, forces
C 0.36 -2.44 -1.41 0.00 0.02 0.01
C 0.46 -1.07 -1.20 0.00 -0.01 -0.01
C -0.06 -0.53 -0.03 0.00 -0.01 -0.01
C 0.01 0.91 0.24 0.00 0.00 -0.02
C 0.57 1.93 -0.56 -0.03 -0.05 0.06
C 0.38 3.09 0.16 -1.61 -6.41 1.30
N -0.25 2.72 1.30 0.01 -0.11 -0.06
N -0.49 1.41 1.37 0.00 0.02 0.04
C -0.66 -1.41 0.87 0.00 0.00 0.03
C -0.70 -2.76 0.57 0.00 0.02 -0.01
N -0.20 -3.29 -0.55 0.00 -0.02 0.00
H 0.77 -2.88 -2.32 0.00 0.00 -0.01
H 0.93 -0.45 -1.95 0.00 0.00 0.00
H 1.04 1.84 -1.53 0.00 0.00 0.01
H 0.60 3.99 -0.02 1.64 6.57 -1.33
H -0.54 3.31 2.05 0.00 -0.01 0.01
H -1.08 -1.03 1.79 0.00 0.00 0.00
H -1.16 -3.46 1.26 0.00 0.00 0.00

CP(C)[C@@H]1CCC=C1CC(=O)O:

27
positions, forces
C 2.55 0.21 0.19 -0.01 -0.01 -0.01
P 1.21 0.97 -0.81 -0.01 0.01 -0.01
C 1.36 2.72 -0.26 -0.01 -0.01 -0.03
C -0.30 0.47 0.15 0.06 0.03 -0.05
C -0.23 0.51 1.69 3.08 -1.08 -1.19
C 0.00 -0.95 2.14 0.10 -0.02 -0.01
C -0.44 -1.74 0.95 0.00 0.00 0.00
C -0.63 -0.98 -0.13 -0.01 -0.03 -0.01
C -1.05 -1.45 -1.48 0.03 -0.01 0.02
C -2.40 -0.92 -1.90 -0.05 0.04 0.02
O -3.10 -0.17 -1.27 0.03 -0.02 -0.02
O -2.74 -1.38 -3.12 0.01 -0.02 -0.01
H 3.51 0.47 -0.25 0.01 0.00 0.00
H 2.54 0.54 1.23 0.00 0.01 0.01
H 2.45 -0.87 0.16 0.00 0.00 0.00
H 2.29 3.13 -0.66 0.01 0.00 0.00
H 1.38 2.82 0.82 0.00 0.00 0.02
H 0.53 3.30 -0.66 0.00 0.00 0.00
H -1.10 1.12 -0.23 0.00 -0.01 0.02
H 0.53 1.19 2.07 0.07 -0.04 -0.03
H -1.12 0.82 2.04 -3.25 1.14 1.27
H -0.57 -1.19 3.04 -0.01 0.01 0.00
H 1.05 -1.15 2.37 -0.02 -0.01 0.00
H -0.58 -2.82 0.97 0.00 0.00 -0.01
H -1.11 -2.54 -1.52 0.00 0.00 0.00
H -0.34 -1.14 -2.25 0.00 0.00 0.00
H -3.61 -1.00 -3.32 -0.01 0.01 0.00

ClC[C@@H]1C[C@H]1/C=C/c1ccc(Cl)cc1:

26
positions, forces
Cl -2.60 2.06 3.75 0.00 0.00 -0.01
C -1.04 1.25 4.11 -0.01 -0.02 0.01
C -0.55 0.47 2.94 0.00 0.02 0.03
C 0.94 0.29 2.77 0.03 -0.02 -0.01
C 0.18 1.19 1.84 -0.01 0.01 -0.03
C -0.08 0.82 0.43 0.01 -0.02 0.01
C 0.61 -0.11 -0.26 0.00 0.03 0.03
C 0.36 -0.52 -1.64 0.11 -0.05 0.10
C -0.74 -0.10 -2.39 0.00 0.00 -0.01
C -0.92 -0.51 -3.70 -0.01 -0.02 -0.03
C 0.01 -1.36 -4.28 -0.01 0.02 0.04
Cl -0.22 -1.88 -5.92 0.00 0.00 0.00
C 1.11 -1.80 -3.57 0.10 -0.06 0.02
C 1.28 -1.38 -2.26 2.01 -0.81 1.31
H -1.23 0.62 4.98 0.00 0.01 -0.01
H -0.34 2.03 4.39 0.00 0.00 0.00
H -1.17 -0.36 2.64 -0.01 -0.01 -0.01
H 1.58 0.76 3.50 0.00 0.00 0.00
H 1.28 -0.66 2.41 -0.01 0.01 0.01
H 0.29 2.25 2.01 0.00 -0.01 0.00
H -0.90 1.35 -0.05 -0.01 0.01 0.00
H 1.44 -0.60 0.23 -0.01 0.00 -0.02
H -1.48 0.56 -1.94 0.01 0.00 0.00
H -1.78 -0.17 -4.27 0.00 0.00 0.00
H 1.82 -2.47 -4.03 -0.01 0.00 0.00
H 2.22 -1.76 -1.64 -2.20 0.88 -1.43

CS(=O)(=O)/C(=C\CCl)C1CC1:

22
positions, forces
C 1.44 1.75 0.65 1.45 1.93 -0.39
S 1.04 1.14 -0.96 0.09 0.12 -0.05
O 0.27 2.13 -1.64 0.01 -0.05 0.02
O 2.25 0.65 -1.55 -0.04 0.00 0.01
C -0.06 -0.22 -0.59 -0.01 0.03 0.02
C 0.39 -1.45 -0.28 -0.02 -0.02 0.00
C 1.80 -1.91 -0.14 0.02 0.00 0.00
Cl 2.13 -2.17 1.61 0.00 0.00 0.00
C -1.49 0.17 -0.59 0.02 -0.01 0.01
C -2.53 -0.65 0.10 0.01 -0.04 0.01
C -2.11 0.66 0.70 0.00 0.02 0.01
H 0.53 2.06 1.15 0.04 0.07 -0.01
H 2.16 2.69 0.47 -1.62 -2.12 0.39
H 1.95 0.97 1.21 0.07 0.05 0.01
H -0.36 -2.20 -0.06 0.00 0.00 -0.01
H 2.53 -1.21 -0.51 0.00 0.00 0.00
H 1.93 -2.88 -0.61 0.00 -0.01 0.00
H -1.80 0.71 -1.47 0.00 0.00 0.00
H -2.23 -1.55 0.62 0.00 0.02 -0.01
H -3.50 -0.71 -0.37 -0.02 0.01 -0.01
H -2.79 1.50 0.65 0.00 0.00 0.00
H -1.51 0.61 1.60 0.00 0.00 -0.01